Calculated conformers (gas phase, atoms numbered as in the SMILES, hydrogens last, machine-learned potential, ±0.004 eV):

**C=CCc1cccc(C2CC2)c1**

conformer	shape	relative energy (eV)
1	C1-C2-C3-C4 0°; C2-C3-C4-C5 90°; C7-C8-C9-C10 -142°	0.000
2	C1-C2-C3-C4 120°; C2-C3-C4-C5 100°; C7-C8-C9-C10 -34°	0.011
3	C1-C2-C3-C4 -120°; C2-C3-C4-C5 80°; C7-C8-C9-C10 146°	0.013
4	C1-C2-C3-C4 -121°; C2-C3-C4-C5 80°; C7-C8-C9-C10 -35°	0.014
5	C1-C2-C3-C4 0°; C2-C3-C4-C5 -90°; C7-C8-C9-C10 125°	0.042

**c1snnc1CS[C@]12CCN[C@H]1NCN2**

conformer	shape	relative energy (eV)
1	N4-C5-C6-S7 -121°; C5-C6-S7-C8 75°; C6-S7-C8-C9 -70°	0.000
2	N4-C5-C6-S7 65°; C5-C6-S7-C8 56°; C6-S7-C8-C9 -82°	0.036
3	N4-C5-C6-S7 -75°; C5-C6-S7-C8 -92°; C6-S7-C8-C9 174°	0.049
4	N4-C5-C6-S7 -111°; C5-C6-S7-C8 -105°; C6-S7-C8-C9 -67°	0.058
5	N4-C5-C6-S7 -115°; C5-C6-S7-C8 -166°; C6-S7-C8-C9 -65°	0.066

**c1snnc1CS[C@]12CCN[C@@H]1NCN2**

conformer	shape	relative energy (eV)
1	N4-C5-C6-S7 89°; C5-C6-S7-C8 -97°; C6-S7-C8-C9 -89°; hydrogen bond N15-H···N4 2.15 Å	0.000
2	N4-C5-C6-S7 72°; C5-C6-S7-C8 59°; C6-S7-C8-C9 -97°	0.024
3	N4-C5-C6-S7 -106°; C5-C6-S7-C8 75°; C6-S7-C8-C9 -92°	0.051
4	N4-C5-C6-S7 79°; C5-C6-S7-C8 -99°; C6-S7-C8-C9 -80°; hydrogen bond N15-H···N4 2.16 Å	0.061
5	N4-C5-C6-S7 -68°; C5-C6-S7-C8 -53°; C6-S7-C8-C9 -57°	0.099

**C=CCC(=O)O[C@H](C)CCC(=O)O**

conformer	shape	relative energy (eV)
1	C1-C2-C3-C4 -127°; C2-C3-C4-O5 -5°; C3-C4-O6-C7 -176°; C4-O6-C7-C8 -88°; O6-C7-C9-C10 -57°	0.000
2	C1-C2-C3-C4 -129°; C2-C3-C4-O5 -15°; C3-C4-O6-C7 178°; C4-O6-C7-C8 -81°; O6-C7-C9-C10 -61°	0.005
3	C1-C2-C3-C4 117°; C2-C3-C4-O5 -84°; C3-C4-O6-C7 -178°; C4-O6-C7-C8 -80°; O6-C7-C9-C10 -60°	0.023
4	C1-C2-C3-C4 129°; C2-C3-C4-O5 15°; C3-C4-O6-C7 -179°; C4-O6-C7-C8 -138°; O6-C7-C9-C10 -62°	0.024
5	C1-C2-C3-C4 -129°; C2-C3-C4-O5 -14°; C3-C4-O6-C7 179°; C4-O6-C7-C8 -80°; O6-C7-C9-C10 -176°	0.056